## Reaction enthalpies from bond strengths (computed, gas phase, 298.15 K, bond dissociation enthalpies in kJ/mol, ±1.9 kJ/mol)

COC=CP(C)C + O → CO + CP(C)C=CO: ΔH 16 kJ/mol
  broken: C-O in COC=CP(C)C 248, O-H in O 496
  formed: C-O in CO 384, O-H in CP(C)C=CO 344

CC#Cc1cccnc1 + C → CC#CC + c1ccncc1: ΔH 26 kJ/mol
  broken: C-C in CC#Cc1cccnc1 585, C-H in C 438
  formed: C-C in CC#CC 524, C-H in c1ccncc1 473

C=CCCNC(=O)CN + S → C=CCCS + NCC(N)=O: ΔH 3 kJ/mol
  broken: C-N in C=CCCNC(=O)CN 412, S-H in S 380
  formed: C-S in C=CCCS 315, N-H in NCC(N)=O 474

O=C(O)c1ccc[nH]1 + [H][H] → O + O=Cc1ccc[nH]1: ΔH 7 kJ/mol
  broken: O-C in O=C(O)c1ccc[nH]1 454, H-H in [H][H] 435
  formed: O-H in O 496, C-H in O=Cc1ccc[nH]1 386

COCN=CCN(C)C + O → COCN=C(O)CN(C)C + [H][H]: ΔH 12 kJ/mol
  broken: C-H in COCN=CCN(C)C 404, O-H in O 496
  formed: C-O in COCN=C(O)CN(C)C 453, H-H in [H][H] 435

O=C(S)C(=O)CF + S → O=C(S)C(=O)S + CF: ΔH -13 kJ/mol
  broken: C-C in O=C(S)C(=O)CF 354, S-H in S 380
  formed: C-S in O=C(S)C(=O)S 324, C-H in CF 423

C=CCC(=O)OC + S → C=CCC(=O)S + CO: ΔH 51 kJ/mol
  broken: C-O in C=CCC(=O)OC 419, S-H in S 380
  formed: C-S in C=CCC(=O)S 310, O-H in CO 438